**Effects of one substituent (calculated, isolated molecules, 298.15 K, ±0.02 eV)**

Bond dissociation enthalpy

substituent	molecule	product	bond dissociation enthalpy (eV)
fluoro	O=Cc1ncccc1F	O=Cc1ncc[c]c1F + [H]	4.988
acetoxy	CC(=O)Oc1cccnc1C=O	CC(=O)Oc1[c]ccnc1C=O + [H]	4.971
carbamoyl	NC(=O)c1cccnc1C=O	NC(=O)c1[c]ccnc1C=O + [H]	4.982
trifluoromethoxy	O=Cc1ncccc1OC(F)(F)F	O=Cc1ncc[c]c1OC(F)(F)F + [H]	4.949
formyl	O=Cc1cccnc1C=O	O=Cc1[c]ccnc1C=O + [H]	4.979
bromo	O=Cc1ncccc1Br	O=Cc1ncc[c]c1Br + [H]	4.931
4-chlorophenyl	O=Cc1ncccc1-c1ccc(Cl)cc1	O=Cc1ncc[c]c1-c1ccc(Cl)cc1 + [H]	4.873
aminomethyl	NCc1cccnc1C=O	NCc1[c]ccnc1C=O + [H]	4.871
propargyl	C#CCc1cccnc1C=O	C#CCc1[c]ccnc1C=O + [H]	4.915
chloro	O=Cc1ncccc1Cl	O=Cc1ncc[c]c1Cl + [H]	4.954
hydroxy	O=Cc1ncccc1O	O=Cc1ncc[c]c1O + [H]	4.973
methyl	Cc1cccnc1C=O	Cc1[c]ccnc1C=O + [H]	4.872
mercapto	O=Cc1ncccc1S	O=Cc1ncc[c]c1S + [H]	4.906
H	O=Cc1ccccn1	O=Cc1c[c]ccn1 + [H]	4.870
cyclopropyl	O=Cc1ncccc1C1CC1	O=Cc1ncc[c]c1C1CC1 + [H]	4.818
amino	Nc1cccnc1C=O	Nc1[c]ccnc1C=O + [H]	4.898
hydroxymethyl	O=Cc1ncccc1CO	O=Cc1ncc[c]c1CO + [H]	4.887

Proton affinity

substituent	molecule	product	proton affinity (eV)
cyanomethyl	N#CCC(NBr)C(=O)O	N#CCC(NBr)C(O)=[OH+]	8.189
hydroxymethyl	O=C(O)C(CO)NBr	OCC(NBr)C(O)=[OH+]	8.675
4-cyanophenyl	N#Cc1ccc(C(NBr)C(=O)O)cc1	N#Cc1ccc(C(NBr)C(O)=[OH+])cc1	8.386
H	O=C(O)CNBr	OC(=[OH+])CNBr	8.405
4-fluorophenyl	O=C(O)C(NBr)c1ccc(F)cc1	OC(=[OH+])C(NBr)c1ccc(F)cc1	8.587
difluoromethyl	O=C(O)C(NBr)C(F)F	OC(=[OH+])C(NBr)C(F)F	8.255

substituent	molecule	product	proton affinity (eV)
methoxycarbonyl	COC(=O)CC(=O)N(C)CC#N	COC(=O)CC(=[OH+])N(C)CC#N	9.356
H	CC(=O)N(C)CC#N	CC(=[OH+])N(C)CC#N	8.942
fluoro	CN(CC#N)C(=O)CF	CN(CC#N)C(=[OH+])CF	8.809
formyl	CN(CC#N)C(=O)CC=O	CN(CC#N)C(=[OH+])CC=O	9.125
oxiranyl	CN(CC#N)C(=O)CC1CO1	CN(CC#N)C(=[OH+])CC1CO1	9.288
methyl	CCC(=O)N(C)CC#N	CCC(=[OH+])N(C)CC#N	9.041
isopropyl	CC(C)CC(=O)N(C)CC#N	CC(C)CC(=[OH+])N(C)CC#N	9.132
bromo	CN(CC#N)C(=O)CBr	CN(CC#N)C(=[OH+])CBr	8.836
methylthio	CSCC(=O)N(C)CC#N	CSCC(=[OH+])N(C)CC#N	9.164
acetyl	CC(=O)CC(=O)N(C)CC#N	CC(=O)CC(=[OH+])N(C)CC#N	9.309
4-cyanophenyl	CN(CC#N)C(=O)Cc1ccc(C#N)cc1	CN(CC#N)C(=[OH+])Cc1ccc(C#N)cc1	8.943
trifluoromethyl	CN(CC#N)C(=O)CC(F)(F)F	CN(CC#N)C(=[OH+])CC(F)(F)F	8.645
methylsulfonyl	CN(CC#N)C(=O)CS(C)(=O)=O	CN(CC#N)C(=[OH+])CS(C)(=O)=O	8.928
carbamoyl	CN(CC#N)C(=O)CC(N)=O	CN(CC#N)C(=[OH+])CC(N)=O	9.426
hydroxymethyl	CN(CC#N)C(=O)CCO	CN(CC#N)C(=[OH+])CCO	8.942
nitro	CN(CC#N)C(=O)C[N+](=O)[O-]	CN(CC#N)C(=[OH+])C[N+](=O)[O-]	8.668
ethyl	CCCC(=O)N(C)CC#N	CCCC(=[OH+])N(C)CC#N	9.094
ethynyl	C#CCC(=O)N(C)CC#N	C#CCC(=[OH+])N(C)CC#N	9.033
cyano	CN(CC#N)C(=O)CC#N	CN(CC#N)C(=[OH+])CC#N	8.527
benzyl	CN(CC#N)C(=O)CCc1ccccc1	CN(CC#N)C(=[OH+])CCc1ccccc1	9.302
methoxy	COCC(=O)N(C)CC#N	COCC(=[OH+])N(C)CC#N	9.227
amino	CN(CC#N)C(=O)CN	CN(CC#N)C(=[OH+])CN	9.412
vinyl	C=CCC(=O)N(C)CC#N	C=CCC(=[OH+])N(C)CC#N	9.146
hydroxy	CN(CC#N)C(=O)CO	CN(CC#N)C(=[OH+])CO	8.983
acetoxy	CC(=O)OCC(=O)N(C)CC#N	CC(=O)OCC(=[OH+])N(C)CC#N	9.138
tert-butyl	CN(CC#N)C(=O)CC(C)(C)C	CN(CC#N)C(=[OH+])CC(C)(C)C	9.211
carboxy	CN(CC#N)C(=O)CC(=O)O	CN(CC#N)C(=[OH+])CC(=O)O	9.185
phenyl	CN(CC#N)C(=O)Cc1ccccc1	CN(CC#N)C(=[OH+])Cc1ccccc1	9.258
cyclopropyl	CN(CC#N)C(=O)CC1CC1	CN(CC#N)C(=[OH+])CC1CC1	9.280
acetamido	CC(=O)NCC(=O)N(C)CC#N	CC(=O)NCC(=[OH+])N(C)CC#N	9.396
chloro	CN(CC#N)C(=O)CCl	CN(CC#N)C(=[OH+])CCl	8.832
mercapto	CN(CC#N)C(=O)CS	CN(CC#N)C(=[OH+])CS	9.050